Enthalpies of isomers, computed (gas phase, 298.15 K):

**C12H23N3O3 (±0.3 kcal/mol)**

isomer: relative enthalpy (kcal/mol)
CO[C@H]1CC[C@H](NC(C)=O)[C@@H]2C[C@H](O)N(CN)[C@H]21: 5.0
CO[C@H]1CC[C@H](NC(C)=O)[C@H]2C[C@@H](O)N(CN)[C@@H]21: 1.3
CO[C@H]1CC[C@@H](NC(C)=O)[C@H]2C[C@H](O)N(CN)[C@@H]21: 0.0

**C8H16NO2P (±0.5 kcal/mol)**

CN(/C=C/CC(=O)O)CP(C)C: 26.7
CC(=O)CCOC(=N)CP(C)C: 22.4
CC(=O)CCN(C=O)CP(C)C: 15.4
CC(=O)CN(C)C(=O)CP(C)C: 12.8
CP(C)N1CCC[C@H](C(=O)O)C1: 0.0

**C10H12N2O2 (±0.2 kcal/mol)**

CC/C=N\OC(=O)Cc1ccncc1: 1.1
CC/C=N/OC(=O)Cc1ccncc1: 0.0